Computed geometry (gas phase, Å, at the energy minimum)

**CCC[P@@](C)n1cc([P@](C)[C@@H](S)C[N+](=O)[O-])nn1, C9H18N4O2P2S**

Rotational constants (GHz): 0.484, 0.204, 0.186

36
C9H18N4O2P2S
C -0.9435 0.5689 -0.9022
C -1.3101 1.0557 0.3294
C 1.5652 -2.9114 -0.9537
O 2.3589 1.8168 -0.1393
H -0.4268 -3.3776 -0.2112
C 1.2652 1.7906 1.9256
C -0.5198 3.6199 -0.3923
C 0.0050 2.5664 2.2788
S -0.7179 1.8240 3.7748
N 2.0523 2.4709 0.8474
H 2.8952 -1.6552 0.2007
H 2.0374 -2.7190 -1.9195
H 2.0352 -3.8110 -0.5527
N -1.1585 -0.7677 -0.8414
N -1.6277 -1.1049 0.3802
H 1.9315 1.7486 2.7844
H 0.3323 3.1069 -0.8328
P -0.8404 -1.9427 -2.1150
H -1.2724 0.7700 3.1517
H -3.2227 -2.0351 -2.5183
C 1.8306 -1.7452 -0.0095
H -0.1983 4.5982 -0.0378
H 1.0487 0.7894 1.5664
H -0.0319 -4.1198 -1.7601
H 1.5068 -0.7949 -0.4327
P -1.3442 2.7405 0.9982
H 1.3071 -1.8901 0.9372
C -2.4831 -2.7399 -2.1430
H -1.2738 3.7777 -1.1636
O 2.3354 3.6452 1.0259
N -1.7296 -0.0157 1.0805
H -0.5525 1.0386 -1.7865
C 0.0813 -3.2095 -1.1632
H -2.4393 -3.5872 -2.8275
H 0.2797 3.5807 2.5729
H -2.7754 -3.0821 -1.1518

**CCC[P@@](C)n1cc([P@](C)[C@H](S)C[N+](=O)[O-])nn1, C9H18N4O2P2S**

Rotational constants (GHz): 0.597, 0.144, 0.127

36
C9H18N4O2P2S
H -1.1427 3.3652 -0.6841
H 0.0960 -3.6266 -0.3140
H -0.4866 -3.3716 -3.3861
H -2.7263 2.9450 1.8840
H 2.0971 -4.1487 0.9662
O -3.5441 3.2149 -1.1703
H 1.7590 0.7241 -1.2205
H 3.6930 -2.3914 -0.9733
C -1.1907 3.4022 0.4040
C 2.1635 -3.3149 0.2658
H -0.9556 -1.6702 -3.3955
O -4.6080 3.6862 0.6606
C 3.5678 -3.2544 -0.3200
H 4.3157 -3.1885 0.4683
C -0.0898 2.2873 2.7910
N -0.6428 -1.0509 0.0203
N -0.7768 0.0272 0.7277
H 0.7739 1.8573 3.2953
P 0.9513 -2.0903 -1.9670
C -2.4826 2.7449 0.8455
H -0.3244 3.2400 3.2647
N -3.6416 3.2664 0.0456
C -0.6424 -2.4943 -2.7574
H -1.4154 -2.7046 -2.0209
N 0.3926 -0.8617 -0.8357
H 1.9602 -2.4133 0.8481
P 0.3663 2.6100 1.0450
S -1.2397 5.1440 0.9440
C 0.9204 0.3696 -0.6482
H 3.7796 -4.1469 -0.9099
H 1.2740 -4.3747 -1.3978
H -2.4540 1.6723 0.6630
C 0.1735 0.9474 0.3501
H -0.0615 5.4878 0.4116
C 1.0697 -3.4901 -0.7865
H -0.9287 1.6014 2.8863

**O=S(=O)(N[C@@H]1CC[C@@H]2CNS[C@@H]21)[C@@H]1CCSC1, C10H18N2O2S3**

Rotational constants (GHz): 0.755, 0.195, 0.175

35
C10H18N2O2S3
C -2.0243 -0.6575 2.1113
H 3.1224 1.3720 -0.2467
H 0.4536 1.4765 -1.7099
H -0.3848 -0.3103 3.5028
H -0.4473 0.8186 2.1317
N 1.6758 -0.2197 -3.7965
H 1.3501 0.7364 -3.7042
C 2.9847 -0.3555 -3.1570
H -4.1375 1.9032 2.6712
C 1.4919 -1.0406 -1.2955
H -1.1704 -0.4304 -1.1180
C 1.0469 1.2736 -0.8148
N -0.7038 -0.3787 -0.2191
H 3.3855 -1.3311 -3.4306
H 3.6561 0.4195 -3.5270
H 3.6439 -0.7061 -1.1277
C 2.7878 -0.2671 -1.6389
H -2.8344 0.9126 0.9038
H -4.0024 -0.3733 1.2531
H 1.6573 -2.0293 -0.8752
H -4.2504 0.3714 3.5507
C -3.1878 0.2174 1.6669
H 0.8079 2.0390 -0.0785
O -0.1462 -2.2563 1.3331
H 2.8449 1.9176 -1.8898
S -1.2622 -1.5526 0.7779
S 0.6375 -1.2558 -2.9074
H -2.3762 -1.4486 2.7780
C -3.6141 0.9822 2.9134
C 2.5367 1.1824 -1.1460
S -2.0787 1.3890 3.8159
C 0.7286 -0.1305 -0.3213
O -2.3017 -2.2399 0.0783
H 1.1531 -0.2751 0.6733
C -1.0427 0.2468 2.8426

**O=S(=O)(N[C@@H]1CC[C@@H]2CNS[C@@H]21)[C@H]1CCSC1, C10H18N2O2S3**

Rotational constants (GHz): 0.766, 0.192, 0.176

35
C10H18N2O2S3
C -0.2564 0.4119 2.9321
H -2.2947 0.8548 -2.8332
H -0.9842 1.2109 2.8020
H -1.0041 0.5768 -0.0059
H -1.5989 -0.9183 -4.6800
S 1.3753 -0.9631 4.5568
C 2.0981 -0.2493 3.0405
H -0.9408 0.7245 -4.8019
H 0.1016 -1.8826 -1.4064
O 0.4624 2.4671 0.7299
C -1.4613 0.1556 -2.7768
H -0.2786 0.7185 5.0766
C 1.1634 0.8848 2.6480
N 1.0040 0.1099 0.0765
S 1.2024 0.3972 -3.0299
C -0.7271 -1.3325 -0.9537
H 0.3934 -1.6114 -3.6808
S 1.4096 1.4210 0.9715
H 3.1050 0.1028 3.2407
H -1.0299 -0.8022 4.5700
H 1.7937 -0.1811 -0.4898
C -1.8550 -1.1022 -1.9591
O 2.8110 1.6302 0.7870
N 0.4012 -0.6843 -4.0922
C -0.2733 0.7834 -2.0070
C -0.9671 -0.1769 -4.1902
H 1.3846 1.7808 3.2335
C -0.2237 -0.1028 4.3646
H -1.0373 -1.8768 -0.0633
H 2.1276 -1.0060 2.2586
C -0.2650 0.0829 -0.6389
H -0.4994 -0.4070 2.2522
H -2.0233 -1.9647 -2.6044
H -0.3270 1.8639 -1.9023
H -2.7864 -0.9157 -1.4244